Computed geometry and vibrations (isolated molecules, Å, at the energy minimum):

**CSc1cc2nc(CO)ccc2cn1, C10H10N2OS**

24
C10H10N2OS
C -2.7047 3.8183 1.3159
S -2.1289 3.2127 -0.2749
C -1.2240 1.7860 0.2030
C -0.6201 1.0341 -0.7884
C 0.1090 -0.1035 -0.4209
N 0.7185 -0.8631 -1.3830
C 1.3929 -1.9165 -0.9988
C 2.0473 -2.7245 -2.0898
O 1.8164 -2.1904 -3.3617
C 1.5312 -2.3206 0.3586
C 0.9290 -1.5777 1.3299
C 0.1906 -0.4307 0.9506
C -0.4703 0.4122 1.8646
N -1.1548 1.4830 1.5204
H -1.8666 4.0411 1.9677
H -3.3562 3.0925 1.7914
H -3.2579 4.7280 1.0941
H -0.6978 1.3065 -1.8314
H 1.6660 -3.7496 -2.0357
H 3.1227 -2.7697 -1.8889
H 1.2696 -1.4049 -3.2174
H 2.1079 -3.2040 0.5943
H 1.0064 -1.8447 2.3757
H -0.4264 0.1854 2.9246

Harmonic vibrations (cm^-1): 45, 70, 90, 123, 129, 170, 192, 252, 273, 286, 347, 412, 426, 450, 459, 482, 558, 586, 622, 670, 697, 738, 769, 789, 808, 823, 887, 946, 955, 983, 988, 994, 998, 1031, 1099, 1113, 1144, 1200, 1223, 1266, 1292, 1299, 1336, 1344, 1361, 1397, 1433, 1466, 1471, 1478, 1485, 1508, 1519, 1603, 1635, 1661, 3005, 3032, 3063, 3150, 3159, 3168, 3182, 3200, 3204, 3690
Zero-point energy: 485.9 kJ/mol
Entropy at 298.15 K (vibrations below 60 cm^-1 counted as 60): 467.0 J/(mol K)
Rotational constants (GHz): 1.527, 0.317, 0.263

**CSc1cc2nccnc2c([Si](C)(C)[C@H](O)Br)c1S(N)(=O)=O, C12H16BrN3O3S2Si**

38
C12H16BrN3O3S2Si
C 3.4340 0.3459 -3.3229
S 3.2205 -0.8351 -1.9726
C 2.0556 0.0236 -0.9392
C 2.5434 0.9710 -0.0802
C 1.6740 1.6319 0.8111
N 2.1797 2.6467 1.5641
C 1.3403 3.2398 2.3749
C -0.0154 2.8508 2.4694
N -0.5116 1.8606 1.7680
C 0.3289 1.2089 0.9161
C -0.1862 0.1438 0.1092
Si -1.8510 -0.6904 0.6001
C -1.7462 -2.5565 0.4500
C -3.3482 0.1229 -0.1389
C -2.1175 -0.5445 2.4910
O -2.5752 0.6201 3.0400
Br -0.3905 -1.1745 3.3797
C 0.6669 -0.3218 -0.8821
S -0.0256 -1.2122 -2.2669
N 0.5011 -2.7493 -2.2515
O -1.4364 -1.2563 -2.0564
O 0.5012 -0.5998 -3.4388
H 2.4973 0.4709 -3.8549
H 3.8000 1.2921 -2.9335
H 4.1841 -0.0878 -3.9802
H 3.5910 1.2371 -0.0762
H 1.7163 4.0523 2.9828
H -0.6854 3.3684 3.1446
H -2.2992 -3.0156 1.2707
H -2.1514 -2.9199 -0.4902
H -0.7116 -2.8887 0.5590
H -3.3549 0.0403 -1.2223
H -3.3721 1.1774 0.1386
H -4.2530 -0.3404 0.2586
H -2.7898 -1.3424 2.8021
H -2.0525 1.3185 2.6107
H 1.5076 -2.8008 -2.3543
H 0.1317 -3.2869 -1.4794

Harmonic vibrations (cm^-1): 25, 43, 57, 70, 83, 94, 111, 119, 120, 149, 161, 162, 169, 173, 185, 193, 203, 216, 221, 243, 254, 274, 286, 296, 310, 350, 360, 378, 405, 413, 472, 478, 516, 524, 540, 552, 575, 597, 620, 637, 654, 687, 691, 711, 721, 727, 748, 768, 793, 803, 829, 839, 868, 872, 878, 889, 924, 946, 984, 992, 1002, 1020, 1056, 1089, 1102, 1146, 1186, 1194, 1207, 1232, 1275, 1289, 1293, 1308, 1349, 1356, 1362, 1400, 1411, 1455, 1457, 1468, 1470, 1470, 1480, 1484, 1495, 1500, 1584, 1585, 1610, 1612, 3031, 3036, 3057, 3094, 3103, 3111, 3149, 3150, 3154, 3171, 3179, 3189, 3205, 3498, 3579, 3623
Zero-point energy: 731.1 kJ/mol
Entropy at 298.15 K (vibrations below 60 cm^-1 counted as 60): 677.9 J/(mol K)
Rotational constants (GHz): 0.274, 0.164, 0.131

**CSc1cc2nncnc2c2ccc(C(F)F)nc12, C12H8F2N4S**

27
C12H8F2N4S
C 3.7884 -1.4650 0.7089
S 2.4150 -1.5836 -0.4429
C 1.2881 -0.4623 0.2766
C 1.5059 0.2616 1.4106
C 0.5015 1.1488 1.9064
N 0.7701 1.8439 3.0330
N -0.1440 2.6605 3.5001
C -1.3102 2.7679 2.8345
N -1.6597 2.1306 1.7295
C -0.7317 1.2971 1.2475
C -0.9764 0.5374 0.0467
C -2.1819 0.6299 -0.6674
C -2.3374 -0.1228 -1.8058
C -1.2752 -0.9519 -2.2000
C -1.3938 -1.7894 -3.4429
F -2.4630 -2.6208 -3.3401
F -1.6254 -0.9901 -4.5166
N -0.1350 -1.0614 -1.5482
C 0.0244 -0.3253 -0.4283
H 4.2001 -0.4583 0.7325
H 3.4941 -1.7773 1.7085
H 4.5440 -2.1490 0.3309
H 2.4218 0.2032 1.9779
H -2.0228 3.4548 3.2675
H -2.9563 1.2897 -0.3048
H -3.2427 -0.0905 -2.3933
H -0.4978 -2.3778 -3.6209

Harmonic vibrations (cm^-1): 17, 51, 74, 95, 106, 129, 155, 166, 223, 249, 262, 271, 298, 302, 373, 387, 427, 465, 477, 504, 554, 585, 604, 606, 650, 663, 717, 738, 752, 788, 797, 842, 870, 884, 885, 925, 960, 973, 984, 1013, 1013, 1054, 1066, 1095, 1126, 1141, 1150, 1187, 1255, 1274, 1301, 1346, 1354, 1360, 1381, 1386, 1395, 1456, 1471, 1478, 1492, 1497, 1536, 1557, 1616, 1625, 1652, 3045, 3136, 3138, 3150, 3208, 3211, 3221, 3224
Zero-point energy: 493.0 kJ/mol
Entropy at 298.15 K (vibrations below 60 cm^-1 counted as 60): 524.4 J/(mol K)
Rotational constants (GHz): 0.503, 0.243, 0.169

**CSc1cc[nH]c1[C@H](C)COC(=O)n1ccnc1, C12H15N3O2S**

33
C12H15N3O2S
C -2.0530 2.0266 -1.1239
S -1.1618 0.7146 -1.9822
C -1.2806 -0.5679 -0.7922
C -2.3799 -0.8551 0.0701
C -2.0432 -1.9706 0.7918
N -0.8080 -2.3849 0.3797
C -0.3138 -1.5296 -0.5730
C 1.0608 -1.6697 -1.1417
C 1.3897 -3.1000 -1.5627
C 2.1197 -1.1748 -0.1598
O 1.8796 0.2040 0.1575
C 1.1320 0.4299 1.2378
O 0.8262 -0.3614 2.0859
N 0.7602 1.7757 1.2796
C 1.0659 2.7897 0.3840
C 0.4503 3.8959 0.8774
N -0.2354 3.6020 2.0475
C -0.0288 2.3342 2.2587
H -3.1120 1.7933 -1.0536
H -1.9273 2.9254 -1.7230
H -1.6372 2.1952 -0.1335
H -3.3037 -0.3092 0.1442
H -2.5843 -2.5048 1.5514
H -0.2864 -3.1253 0.8091
H 1.1087 -1.0202 -2.0171
H 1.3745 -3.7803 -0.7093
H 2.3832 -3.1550 -2.0071
H 0.6654 -3.4587 -2.2904
H 2.1249 -1.7600 0.7586
H 3.1072 -1.1970 -0.6147
H 1.6602 2.6069 -0.4897
H 0.4500 4.8895 0.4665
H -0.4031 1.7415 3.0740

Harmonic vibrations (cm^-1): 24, 35, 55, 62, 83, 106, 124, 138, 164, 169, 187, 202, 223, 229, 264, 296, 346, 353, 422, 455, 462, 499, 514, 574, 606, 635, 650, 661, 696, 730, 736, 752, 768, 810, 850, 857, 890, 902, 908, 913, 958, 974, 986, 992, 1012, 1042, 1064, 1089, 1092, 1122, 1124, 1155, 1175, 1205, 1229, 1266, 1288, 1310, 1314, 1323, 1357, 1360, 1372, 1401, 1417, 1435, 1443, 1466, 1482, 1491, 1498, 1504, 1510, 1518, 1521, 1564, 1603, 1815, 3034, 3052, 3066, 3076, 3104, 3133, 3138, 3144, 3152, 3256, 3265, 3277, 3279, 3309, 3683
Zero-point energy: 692.6 kJ/mol
Entropy at 298.15 K (vibrations below 60 cm^-1 counted as 60): 563.3 J/(mol K)
Rotational constants (GHz): 0.568, 0.341, 0.295

**CSc1ccc(B(O)O)c(/C(F)=N/[C@H](C)C(C)(C)c2ccon2)c1, C16H20BFN2O3S**

44
C16H20BFN2O3S
C 0.1213 -3.3821 -4.9144
S -1.6044 -2.8905 -4.8545
C -1.7086 -2.0429 -3.3201
C -2.9585 -1.5232 -2.9698
C -3.1231 -0.8358 -1.7759
C -2.0620 -0.6378 -0.8853
B -2.3056 0.1616 0.4611
O -2.2974 1.5267 0.4965
O -2.7737 -0.4381 1.5938
C -0.8197 -1.1682 -1.2550
C 0.3112 -0.9693 -0.3368
F 1.4542 -1.5716 -0.7362
N 0.2268 -0.3105 0.7252
C 1.3816 -0.1653 1.6066
C 1.2797 -1.2396 2.6820
C 1.4030 1.2820 2.1526
C 2.7093 1.5215 2.9164
C 0.2109 1.5663 3.0620
C 1.3741 2.2118 0.9598
C 0.4301 3.2293 0.6335
C 0.9012 3.7374 -0.5281
O 2.0237 3.1066 -0.9002
N 2.3189 2.1377 0.0549
C -0.6359 -1.8624 -2.4511
H 0.2427 -3.9063 -5.8591
H 0.7794 -2.5163 -4.9022
H 0.3680 -4.0577 -4.0988
H -3.7991 -1.6579 -3.6380
H -4.1033 -0.4444 -1.5338
H -1.9275 1.9006 -0.3036
H -2.7953 -1.3913 1.5162
H 2.3064 -0.3064 1.0436
H 0.3184 -1.1869 3.1898
H 1.3680 -2.2220 2.2199
H 2.0762 -1.1401 3.4167
H 3.5718 1.2972 2.2907
H 2.7503 0.9080 3.8154
H 2.7744 2.5659 3.2203
H -0.7351 1.3601 2.5648
H 0.2713 0.9572 3.9625
H 0.2210 2.6110 3.3744
H -0.4537 3.5124 1.1737
H 0.5651 4.5208 -1.1844
H 0.3438 -2.2476 -2.6848

Harmonic vibrations (cm^-1): 14, 27, 35, 44, 57, 68, 69, 80, 94, 122, 129, 161, 176, 188, 197, 209, 225, 232, 255, 256, 274, 286, 304, 320, 332, 361, 363, 382, 384, 416, 432, 461, 474, 489, 514, 542, 557, 572, 607, 629, 635, 649, 686, 703, 734, 747, 762, 772, 799, 830, 843, 860, 886, 902, 909, 928, 942, 954, 966, 975, 983, 992, 993, 1008, 1020, 1033, 1045, 1070, 1079, 1107, 1112, 1142, 1155, 1157, 1170, 1192, 1210, 1266, 1277, 1300, 1316, 1324, 1358, 1360, 1365, 1392, 1402, 1408, 1412, 1427, 1430, 1445, 1472, 1478, 1492, 1494, 1496, 1500, 1514, 1520, 1524, 1524, 1585, 1598, 1638, 1760, 3040, 3043, 3047, 3049, 3057, 3112, 3117, 3124, 3129, 3138, 3139, 3143, 3150, 3167, 3185, 3229, 3266, 3291, 3883, 3897
Zero-point energy: 912.5 kJ/mol
Entropy at 298.15 K (vibrations below 60 cm^-1 counted as 60): 692.2 J/(mol K)
Rotational constants (GHz): 0.360, 0.135, 0.128

**CSc1ccc(C(=O)NCCn2cnnn2)cc1, C11H13N5OS**

31
C11H13N5OS
C 4.8208 -2.1704 2.0840
S 3.2942 -2.1077 3.0265
C 2.1063 -1.6743 1.8128
C 2.4020 -1.4319 0.4705
C 1.3884 -1.0881 -0.4141
C 0.0718 -0.9658 0.0187
C -0.9521 -0.5784 -0.9912
O -0.7546 -0.6876 -2.1940
N -2.1259 -0.0824 -0.5126
C -3.1466 0.3890 -1.4213
C -2.7060 1.6099 -2.2245
N -2.2228 2.6566 -1.3483
C -0.9721 3.0490 -1.0781
N -1.0004 3.9571 -0.1289
N -2.3121 4.1050 0.1880
N -3.0521 3.3266 -0.5313
C -0.2236 -1.2192 1.3608
C 0.7790 -1.5722 2.2471
H 5.0623 -1.1995 1.6580
H 5.5925 -2.4454 2.7984
H 4.7721 -2.9272 1.3047
H 3.4145 -1.5083 0.1054
H 1.6069 -0.9102 -1.4575
H -2.1800 0.1915 0.4511
H -4.0283 0.6334 -0.8341
H -3.3984 -0.4042 -2.1236
H -3.5395 2.0011 -2.8033
H -1.8920 1.3396 -2.8903
H -0.1008 2.6657 -1.5779
H -1.2420 -1.1764 1.7230
H 0.5386 -1.7751 3.2820

Harmonic vibrations (cm^-1): 12, 24, 28, 39, 61, 82, 102, 118, 166, 202, 225, 254, 288, 299, 310, 354, 369, 410, 440, 467, 484, 523, 544, 640, 670, 680, 703, 731, 735, 758, 769, 840, 853, 855, 870, 890, 965, 970, 977, 985, 990, 991, 1031, 1044, 1058, 1095, 1121, 1125, 1139, 1184, 1195, 1202, 1214, 1275, 1294, 1312, 1329, 1336, 1338, 1360, 1389, 1408, 1430, 1459, 1478, 1479, 1494, 1503, 1525, 1531, 1559, 1603, 1646, 1719, 3048, 3077, 3095, 3136, 3139, 3151, 3164, 3177, 3193, 3201, 3220, 3283, 3657
Zero-point energy: 634.6 kJ/mol
Entropy at 298.15 K (vibrations below 60 cm^-1 counted as 60): 557.1 J/(mol K)
Rotational constants (GHz): 0.790, 0.167, 0.154